# Computed proton affinities (isolated molecules, 298.15 K, ±3 kJ/mol)

## CN(CB(O)OC(C)(C)C)c1nnn[nH]1

ion formed: atom; proton affinity (kJ/mol)
CN(CB(O)OC(C)(C)C)c1[nH]nn[nH+]1: N; 938.2
CN(CB(O)OC(C)(C)C)c1n[nH+]n[nH]1: N; 937.9
CN(CB(O)OC(C)(C)C)c1nn[nH+][nH]1: N; 897.5
C[NH+](CB(O)OC(C)(C)C)c1nnn[nH]1: N; 853.9
CN(CB(O)[OH+]C(C)(C)C)c1nnn[nH]1: O; 836.5

## CN(CC#N)C1(C(=O)Nc2ccsn2)NCCCN1

CN(CC#N)C1(C(=O)Nc2ccsn2)NCCC[NH2+]1: N; 954.0
CN(CC#N)C1(C(=O)Nc2ccs[nH+]2)NCCCN1: N; 951.1
C[NH+](CC#N)C1(C(=O)Nc2ccsn2)NCCCN1: N; 946.9
CN(CC#N)C1(C(=[OH+])Nc2ccsn2)NCCCN1: O; 913.9
CN(CC#[NH+])C1(C(=O)Nc2ccsn2)NCCCN1: N; 808.7

## CN(CC(C(F)F)C(OC(=O)O)OC(F)(F)F)c1ccccc1

C[NH+](CC(C(F)F)C(OC(=O)O)OC(F)(F)F)c1ccccc1: N; 946.4
CN(CC(C(F)F)C(OC(O)=[OH+])OC(F)(F)F)c1ccccc1: O; 804.1